# Bonds broken and formed (computed, isolated molecules, 298.15 K, bond dissociation enthalpies in kJ/mol, machine-learned potential, ±2 kJ/mol)

COc1ccc(S)nn1 + Cl → Sc1ccc(Cl)nn1 + CO; broken C-O in COc1ccc(S)nn1 440.2, Cl-H in Cl 431.1; formed C-Cl in Sc1ccc(Cl)nn1 388.7, O-H in CO 438.1; ΔH 871.3 - 826.8 = 44.5 kJ/mol